# Calculated heats of reaction (isolated molecules, 298.15 K, ±3 kJ/mol)

| reaction | ΔH (kJ/mol) | ΔG (kJ/mol) |
| --- | --- | --- |
| CC1NCCC1P(C)C + chlorine (ClCl) -> CC1NC(Cl)CC1P(C)C + hydrogen chloride (Cl) | -154.4 | -151.4 |
| CC1NCCC1P(C)C + chlorine (ClCl) -> CC1NCC(Cl)C1P(C)C + hydrogen chloride (Cl) | -134.5 | -131.4 |
| CC1NCCCC1Cl + water (O) -> CC1NCCCC1O + hydrogen chloride (Cl) | 24.9 | 26.5 |
| CC1NCCCC1Cl + chlorine (ClCl) -> CC1NCCC(Cl)C1Cl + hydrogen chloride (Cl) | -122.0 | -118.7 |
| CC1NCCCC1Cl -> CC1=CCCCN1 + hydrogen chloride (Cl) | 45.7 | -1.7 |
| CC1NCCCC1Cl -> CC1C=CCCN1 + hydrogen chloride (Cl) | 73.0 | 26.8 |
| CC1NCCCCCO1 + chlorine (ClCl) -> CC1NCC(Cl)CCCO1 + hydrogen chloride (Cl) | -132.8 | -127.2 |
| CC1NCCCCCO1 + chlorine (ClCl) -> CC1NC(Cl)CCCCO1 + hydrogen chloride (Cl) | -139.8 | -133.3 |